Enthalpies of homolysis (computed, gas phase, 298.15 K, some bonds left out, ±0.5 kcal/mol):

COOC(=O)Cc1ccco1

bond: radicals formed | enthalpy of homolysis (kcal/mol)
C-O: methyl radical, [CH3] + [O]OC(=O)Cc1ccco1 | 74.7
O-O: methoxy radical, C[O] + [O]C(=O)Cc1ccco1 | 36.3
C-O: CO[O] + O=[C]Cc1ccco1 | 77.7
C-C: [CH2]C(=O)OOC + [c]1ccco1 | 106.9
C-H: COOC(=O)[CH]c1ccco1 + hydrogen atom, [H] | 79.1
C-H: COOC(=O)Cc1[c]cco1 + hydrogen atom, [H] | 120.2
C-H: COOC(=O)Cc1c[c]co1 + hydrogen atom, [H] | 120.1
C-H: COOC(=O)Cc1cc[c]o1 + hydrogen atom, [H] | 120.0

COOC(=O)Cc1ccncc1

C-O: methyl radical, [CH3] + [O]OC(=O)Cc1ccncc1 | 75.5
O-O: methoxy radical, C[O] + [O]C(=O)Cc1ccncc1 | 37.2
C-O: CO[O] + O=[C]Cc1ccncc1 | 77.8
C-C: [CH2]C(=O)OOC + [c]1ccncc1 | 98.2
C-H: COOC(=O)[CH]c1ccncc1 + hydrogen atom, [H] | 86.4
C-H: COOC(=O)Cc1[c]cncc1 + hydrogen atom, [H] | 113.5
C-H: COOC(=O)Cc1c[c]ncc1 + hydrogen atom, [H] | 107.4

COOC(C)=O

C-O: methyl radical, [CH3] + CC(=O)O[O] | 73.9
O-O: methoxy radical, C[O] + CC([O])=O | 36.1
C-O: CO[O] + acetyl radical, C[C]=O | 77.4
C-H: [CH2]C(=O)OOC + hydrogen atom, [H] | 98.8

C#CCC(=O)OO[N+](=O)[O-]

C-C: [C]#C + [CH2]C(=O)OO[N+](=O)[O-] | 118.0
O-O: C#CCC([O])=O + [O][N+](=O)[O-] | 29.6
C-H: [C]#CCC(=O)OO[N+](=O)[O-] + hydrogen atom, [H] | 134.2
C-H: C#C[CH]C(=O)OO[N+](=O)[O-] + hydrogen atom, [H] | 85.7
N-O: C#CCC(=O)O[O] + O=[N+][O-] | 28.2

C#CCCC(=O)OO[N+](=O)[O-]

C-C: [C]#C + [CH2]CC(=O)OO[N+](=O)[O-] | 124.9
C-C: C#C[CH2] + [CH2]C(=O)OO[N+](=O)[O-] | 75.1
O-O: C#CCCC([O])=O + [O][N+](=O)[O-] | 30.8
C-H: [C]#CCCC(=O)OO[N+](=O)[O-] + hydrogen atom, [H] | 133.7
C-H: C#C[CH]CC(=O)OO[N+](=O)[O-] + hydrogen atom, [H] | 89.9
C-H: C#CC[CH]C(=O)OO[N+](=O)[O-] + hydrogen atom, [H] | 95.5
N-O: C#CCCC(=O)O[O] + O=[N+][O-] | 29.1

C=CCC(=O)OO[N+](=O)[O-]

C-C: vinyl radical, [CH]=C + [CH2]C(=O)OO[N+](=O)[O-] | 96.7
O-O: C=CCC([O])=O + [O][N+](=O)[O-] | 30.5
C-H: [CH]=CCC(=O)OO[N+](=O)[O-] + hydrogen atom, [H] | 111.5
C-H: C=[C]CC(=O)OO[N+](=O)[O-] + hydrogen atom, [H] | 109.7
C-H: C=C[CH]C(=O)OO[N+](=O)[O-] + hydrogen atom, [H] | 81.6
N-O: C=CCC(=O)O[O] + O=[N+][O-] | 28.6